Isomers, computed (gas phase, 298.15 K)

C9H13NO2 (±0.02 eV)

{"isomer": "C=CCC[C@@H](CC#N)OC(C)=O", "delta_h_relative_to_the_lowest_isomer_listed_ev": 0.000}
{"isomer": "COC[C@@H](N)Oc1ccccc1", "delta_h_relative_to_the_lowest_isomer_listed_ev": 0.465}
{"isomer": "CC(=O)NCC(=C=O)C1CCC1", "delta_h_relative_to_the_lowest_isomer_listed_ev": 0.851}
{"isomer": "CC(C)C/C(=N/O)c1ccco1", "delta_h_relative_to_the_lowest_isomer_listed_ev": 1.577}
{"isomer": "CC(C)/C(Cc1ccco1)=N/O", "delta_h_relative_to_the_lowest_isomer_listed_ev": 1.671}

C7H13NO (±0.018 eV)

{"isomer": "CCC(=O)NCC1CC1", "delta_h_relative_to_the_lowest_isomer_listed_ev": 0.000}
{"isomer": "C=C[C@@H](N)C[C@@H](O)C=C", "delta_h_relative_to_the_lowest_isomer_listed_ev": 0.885}
{"isomer": "COCCC(=N)C1CC1", "delta_h_relative_to_the_lowest_isomer_listed_ev": 1.358}
{"isomer": "CC#CCC[N+](C)(C)[O-]", "delta_h_relative_to_the_lowest_isomer_listed_ev": 3.655}

C14H21N3O2S (±0.013 eV)

{"isomer": "O=S(=O)(N[C@@H]1CCC[C@@H]2CNCC[C@H]21)c1cccnc1", "delta_h_relative_to_the_lowest_isomer_listed_ev": 0.000}
{"isomer": "O=S(=O)(N[C@@H]1CCC[C@H]2CNCC[C@@H]21)c1cccnc1", "delta_h_relative_to_the_lowest_isomer_listed_ev": 0.018}
{"isomer": "O=S(=O)(N[C@@H]1CCC[C@@H]2CNCC[C@@H]21)c1cccnc1", "delta_h_relative_to_the_lowest_isomer_listed_ev": 0.091}
{"isomer": "O=S(=O)(N[C@@H]1CCC[C@H]2CNCC[C@H]21)c1cccnc1", "delta_h_relative_to_the_lowest_isomer_listed_ev": 0.333}

C13H24OS (±0.011 eV)

{"isomer": "CCO[C@@H]1CSCC[C@H]2CCCC[C@H]2C1", "delta_h_relative_to_the_lowest_isomer_listed_ev": 0.000}
{"isomer": "CCO[C@@H]1CSCC[C@@H]2CCCC[C@H]2C1", "delta_h_relative_to_the_lowest_isomer_listed_ev": 0.025}
{"isomer": "CCO[C@@H]1CSCC[C@@H]2CCCC[C@@H]2C1", "delta_h_relative_to_the_lowest_isomer_listed_ev": 0.057}
{"isomer": "CCO[C@@H]1CSCC[C@H]2CCCC[C@@H]2C1", "delta_h_relative_to_the_lowest_isomer_listed_ev": 0.129}

C4H8BN3O4 (±0.02 eV)

{"isomer": "COc1n[nH]c(B(O)OCO)n1", "delta_h_relative_to_the_lowest_isomer_listed_ev": 0.000}
{"isomer": "CCONc1noc(B(O)O)n1", "delta_h_relative_to_the_lowest_isomer_listed_ev": 2.146}

C14H20O (±0.011 eV)

{"isomer": "COc1cccc(/C=C/CC(C)(C)C)c1", "delta_h_relative_to_the_lowest_isomer_listed_ev": 0.000}
{"isomer": "COc1cccc(/C=C\\CC(C)(C)C)c1", "delta_h_relative_to_the_lowest_isomer_listed_ev": 0.096}

C9H11N3O2 (±0.03 eV)

{"isomer": "NC(=O)[C@@H](N)NC(=O)c1ccccc1", "delta_h_relative_to_the_lowest_isomer_listed_ev": 0.000}
{"isomer": "NC(=O)CNC(=O)c1cccc(N)c1", "delta_h_relative_to_the_lowest_isomer_listed_ev": 0.035}
{"isomer": "NCNC(=O)c1cccc(C(N)=O)c1", "delta_h_relative_to_the_lowest_isomer_listed_ev": 0.181}

C12H15ClN2O (±0.011 eV)

{"isomer": "CC(=O)N/C=C\\N(C)Cc1ccc(Cl)cc1", "delta_h_relative_to_the_lowest_isomer_listed_ev": 0.000}
{"isomer": "CC(=O)N/C=C/N(C)Cc1ccc(Cl)cc1", "delta_h_relative_to_the_lowest_isomer_listed_ev": 0.112}